Calculated vibrations (gas phase, harmonic)

**CP(C)[C@H](N1NC[C@@]2(/C=N/O)CCN[C@@H]12)n1ccnn1, C11H20N7OP**

Harmonic vibrations (cm^-1): 29, 37, 55, 62, 67, 98, 108, 128, 164, 173, 182, 200, 203, 217, 227, 238, 278, 283, 302, 329, 371, 378, 398, 404, 423, 480, 565, 588, 617, 652, 691, 692, 716, 731, 740, 767, 794, 805, 835, 845, 875, 881, 883, 896, 920, 937, 956, 960, 962, 968, 970, 987, 1005, 1031, 1042, 1046, 1076, 1083, 1106, 1120, 1123, 1140, 1154, 1174, 1209, 1226, 1239, 1261, 1275, 1282, 1289, 1301, 1306, 1316, 1320, 1332, 1338, 1350, 1370, 1398, 1406, 1442, 1454, 1465, 1468, 1473, 1475, 1485, 1488, 1496, 1499, 1522, 1530, 1700, 2980, 3025, 3027, 3031, 3061, 3066, 3066, 3099, 3100, 3112, 3114, 3128, 3135, 3143, 3144, 3272, 3291, 3337, 3534, 3845
Zero-point energy: 207.9 kcal/mol
Entropy at 298.15 K (vibrations below 60 cm^-1 counted as 60): 604.1 J/(mol K)
Rotational constants (GHz): 0.499, 0.231, 0.187

**O=C(O)C/C(O)=C\c1ccc([N+](=O)[O-])cc1, C10H9NO5**

Harmonic vibrations (cm^-1): 26, 38, 46, 62, 86, 107, 146, 232, 233, 288, 310, 378, 388, 423, 455, 482, 508, 529, 545, 556, 638, 649, 677, 683, 709, 719, 766, 832, 845, 852, 868, 886, 911, 936, 976, 988, 998, 1034, 1121, 1135, 1174, 1200, 1206, 1228, 1281, 1307, 1319, 1330, 1341, 1385, 1425, 1437, 1452, 1467, 1536, 1579, 1645, 1647, 1726, 1794, 3030, 3152, 3175, 3191, 3198, 3233, 3234, 3645, 3757
Zero-point energy: 116.0 kcal/mol
Entropy at 298.15 K (vibrations below 60 cm^-1 counted as 60): 503.4 J/(mol K)
Rotational constants (GHz): 1.219, 0.216, 0.198

**O=C(Cc1ccco1)CC(F)(F)F, C8H7F3O2**

Harmonic vibrations (cm^-1): 26, 33, 48, 76, 98, 143, 246, 314, 338, 363, 428, 469, 539, 543, 571, 610, 658, 677, 751, 763, 807, 828, 869, 884, 900, 928, 952, 970, 1032, 1090, 1102, 1151, 1181, 1197, 1236, 1244, 1283, 1291, 1320, 1327, 1375, 1423, 1457, 1468, 1549, 1647, 1782, 3068, 3086, 3125, 3158, 3261, 3271, 3294
Zero-point energy: 89.0 kcal/mol
Entropy at 298.15 K (vibrations below 60 cm^-1 counted as 60): 454.6 J/(mol K)
Rotational constants (GHz): 1.336, 0.533, 0.445

**CC(=O)N[C@H](C#N)CF, C5H7FN2O**

Harmonic vibrations (cm^-1): 29, 43, 71, 108, 140, 187, 252, 326, 391, 418, 437, 561, 604, 631, 728, 852, 930, 999, 1010, 1062, 1073, 1123, 1183, 1255, 1280, 1342, 1349, 1409, 1418, 1478, 1496, 1514, 1541, 1754, 2302, 3060, 3076, 3085, 3139, 3143, 3165, 3649
Zero-point energy: 76.6 kcal/mol
Entropy at 298.15 K (vibrations below 60 cm^-1 counted as 60): 416.6 J/(mol K)
Rotational constants (GHz): 2.445, 1.028, 0.896